Bond strengths (calculated, isolated molecules, 298.15 K, ±2 kJ/mol)

O=C1CC(C(F)(F)F)CN1c1ccccc1:

| bond | radicals formed | bond dissociation enthalpy (kJ/mol) |
| --- | --- | --- |
| C-F | O=C1CC([C](F)F)CN1c1ccccc1 + [F] (fluorine atom) | 533.3 |
| C-H | O=C1CC(C(F)(F)F)CN1c1cc[c]cc1 + [H] (hydrogen atom) | 474.9 |
| C-H | O=C1CC(C(F)(F)F)CN1c1c[c]ccc1 + [H] (hydrogen atom) | 471.4 |
| C-H | O=C1CC(C(F)(F)F)CN1c1[c]cccc1 + [H] (hydrogen atom) | 468.9 |
| C-N | O=C1CC(C(F)(F)F)C[N]1 + [c]1ccccc1 (phenyl radical) | 455.5 |
| C-H | O=C1C[C](C(F)(F)F)CN1c1ccccc1 + [H] (hydrogen atom) | 415.7 |
| C-C | O=C1C[CH]CN1c1ccccc1 + F[C](F)F | 409.1 |
| C-H | O=C1[CH]C(C(F)(F)F)CN1c1ccccc1 + [H] (hydrogen atom) | 401.2 |
| C-H | O=C1CC(C(F)(F)F)[CH]N1c1ccccc1 + [H] (hydrogen atom) | 388.7 |

NC(=O)c1csc(F)n1:

| bond | radicals formed | bond dissociation enthalpy (kJ/mol) |
| --- | --- | --- |
| C-F | NC(=O)c1cs[c]n1 + [F] (fluorine atom) | 516.2 |
| C-H | NC(=O)c1[c]sc(F)n1 + [H] (hydrogen atom) | 505.8 |
| N-H | [NH]C(=O)c1csc(F)n1 + [H] (hydrogen atom) | 487.5 |
| C-C | N[C]=O + Fc1n[c]cs1 | 445.6 |
| C-N | [NH2] (amino radical) + O=[C]c1csc(F)n1 | 435.7 |

FC(F)(F)C1CCN(Cc2ccccc2)C1:

| bond | radicals formed | bond dissociation enthalpy (kJ/mol) |
| --- | --- | --- |
| C-F | [F] (fluorine atom) + F[C](F)C1CCN(Cc2ccccc2)C1 | 535.3 |
| C-H | FC(F)(F)C1CCN(Cc2cc[c]cc2)C1 + [H] (hydrogen atom) | 472.2 |
| C-H | FC(F)(F)C1CCN(Cc2[c]cccc2)C1 + [H] (hydrogen atom) | 471.7 |
| C-H | FC(F)(F)C1CCN(Cc2c[c]ccc2)C1 + [H] (hydrogen atom) | 470.7 |
| C-C | F[C](F)F + [CH]1CCN(Cc2ccccc2)C1 | 415.9 |
| C-H | FC(F)(F)[C]1CCN(Cc2ccccc2)C1 + [H] (hydrogen atom) | 414.5 |
| C-H | FC(F)(F)C1[CH]CN(Cc2ccccc2)C1 + [H] (hydrogen atom) | 414.4 |
| C-C | [CH2]N1CCC(C(F)(F)F)C1 + [c]1ccccc1 (phenyl radical) | 402.2 |
| C-H | FC(F)(F)C1C[CH]N(Cc2ccccc2)C1 + [H] (hydrogen atom) | 384.3 |
| C-H | FC(F)(F)C1[CH]N(Cc2ccccc2)CC1 + [H] (hydrogen atom) | 378.9 |
| C-H | FC(F)(F)C1CCN([CH]c2ccccc2)C1 + [H] (hydrogen atom) | 355.2 |
| C-N | FC(F)(F)C1CC[N]C1 + [CH2]c1ccccc1 (benzyl radical) | 282.9 |

C=CCC(=O)NCCl:

| bond | radicals formed | bond dissociation enthalpy (kJ/mol) |
| --- | --- | --- |
| C-H | [CH]=CCC(=O)NCCl + [H] (hydrogen atom) | 468.2 |
| N-H | C=CCC(=O)[N]CCl + [H] (hydrogen atom) | 465.0 |
| C-H | C=[C]CC(=O)NCCl + [H] (hydrogen atom) | 453.1 |
| C-C | [CH]=C (vinyl radical) + [CH2]C(=O)NCCl | 414.2 |
| C-N | C=CC[C]=O + [NH]CCl | 405.1 |
| C-N | C=CCC([NH])=O + [CH2]Cl | 402.9 |
| C-H | C=CCC(=O)N[CH]Cl + [H] (hydrogen atom) | 396.6 |
| C-H | C=C[CH]C(=O)NCCl + [H] (hydrogen atom) | 344.5 |
| C-Cl | [CH2]NC(=O)CC=C + [Cl] (chlorine atom) | 326.8 |
| C-C | [CH2]C=C (allyl radical) + O=[C]NCCl | 313.3 |